Bonds broken and formed (computed, isolated molecules, 298.15 K, bond dissociation enthalpies in kcal/mol, ±0.5 kcal/mol)

C#Cc1ccccc1O + Br (hydrogen bromide) -> C#Cc1ccccc1Br + O (water)
Broken: C-O in C#Cc1ccccc1O 115.3, Br-H in Br (hydrogen bromide) 87.2
Formed: C-Br in C#Cc1ccccc1Br 82.2, O-H in O (water) 118.6
ΔH = 202.5 - 200.8 = 1.7 kcal/mol